# Heats of reaction, computed (isolated molecules, 298.15 K, ±2 to 5 kJ/mol)

{"reaction": "CC(=O)OCC(=O)CC(F)(F)F + NO (hydroxylamine) = CC(=O)OCC(CC(F)(F)F)=NO + O (water)", "type": "oxime formation", "delta_h_kj_per_mol": -47.8, "delta_g_kj_per_mol": -41.0, "log10_k": 7.2}
{"reaction": "CC(=O)OCC(=O)CC(F)(F)F + ClCl (chlorine) = CC(=O)OC(Cl)C(=O)CC(F)(F)F + Cl (hydrogen chloride)", "type": "chlorination of a saturated carbon", "delta_h_kj_per_mol": -107.3, "delta_g_kj_per_mol": -103.0, "log10_k": 18.0}
{"reaction": "CC(=O)OCC(=O)CC(F)(F)F + C (methane) = CCOC(C)=O (ethyl acetate) + O=CCC(F)(F)F", "type": "exchange of groups with methane", "delta_h_kj_per_mol": 29.4, "delta_g_kj_per_mol": 14.4, "log10_k": -2.5}
{"reaction": "CC(=O)OCC(=O)CC(F)(F)F + C (methane) = CCC(=O)COC(C)=O + FC(F)F (fluoroform)", "type": "exchange of groups with methane", "delta_h_kj_per_mol": 21.9, "delta_g_kj_per_mol": 11.5, "log10_k": -2.0}
{"reaction": "CC(=O)OCC(=O)CC(F)(F)F + CN (methylamine) = CN=C(COC(C)=O)CC(F)(F)F + O (water)", "type": "imine formation with methylamine", "delta_h_kj_per_mol": -9.1, "delta_g_kj_per_mol": -3.4, "log10_k": 0.6}
{"reaction": "CC(=O)OCC(=O)CC(F)(F)F + C#N (hydrogen cyanide) = CC(=O)OCC(O)(C#N)CC(F)(F)F", "type": "addition of hydrogen cyanide to the carbonyl group", "delta_h_kj_per_mol": -46.2, "delta_g_kj_per_mol": 4.0, "log10_k": -0.7}
{"reaction": "CC(=O)OCC(=O)CC(F)(F)F + ClCl (chlorine) = CC(=O)OCC(=O)C(Cl)C(F)(F)F + Cl (hydrogen chloride)", "type": "chlorination of a saturated carbon", "delta_h_kj_per_mol": -91.1, "delta_g_kj_per_mol": -87.9, "log10_k": 15.4}
{"reaction": "CC(=O)OCC(=O)CC(F)(F)F + CO (methanol) = COC(O)(COC(C)=O)CC(F)(F)F", "type": "addition of methanol to the carbonyl group", "delta_h_kj_per_mol": -45.6, "delta_g_kj_per_mol": 12.5, "log10_k": -2.2}
{"reaction": "O=C(O)COC(=S)Cc1ccc(C(F)(F)F)cc1 + CO (methanol) = COC(=O)COC(=S)Cc1ccc(C(F)(F)F)cc1 + O (water)", "type": "esterification with methanol", "delta_h_kj_per_mol": -26.7, "delta_g_kj_per_mol": -20.5, "log10_k": 3.6}
{"reaction": "O=C(O)COC(=S)Cc1ccc(C(F)(F)F)cc1 + CN (methylamine) = CNC(=O)COC(=S)Cc1ccc(C(F)(F)F)cc1 + O (water)", "type": "condensation of the acid with methylamine", "delta_h_kj_per_mol": -27.1, "delta_g_kj_per_mol": -26.0, "log10_k": 4.6}
{"reaction": "O=C(O)COC(=S)Cc1ccc(C(F)(F)F)cc1 + C (methane) = CCOC(=S)Cc1ccc(C(F)(F)F)cc1 + O=CO (formic acid)", "type": "exchange of groups with methane", "delta_h_kj_per_mol": 18.3, "delta_g_kj_per_mol": 7.9, "log10_k": -1.4}
{"reaction": "O=C(O)COC(=S)Cc1ccc(C(F)(F)F)cc1 + C (methane) = CCc1ccc(C(F)(F)F)cc1 + O=C(O)COC=S", "type": "exchange of groups with methane", "delta_h_kj_per_mol": 34.1, "delta_g_kj_per_mol": 19.9, "log10_k": -3.5}
{"reaction": "O=C(O)COC(=S)Cc1ccc(C(F)(F)F)cc1 + ClCl (chlorine) = O=C(O)COC(=S)Cc1ccc(C(F)(F)F)c(Cl)c1 + Cl (hydrogen chloride)", "type": "chlorination of the aromatic ring", "delta_h_kj_per_mol": -109.6, "delta_g_kj_per_mol": -105.7, "log10_k": 18.5}
{"reaction": "O=C(O)COC(=S)Cc1ccc(C(F)(F)F)cc1 + ClCl (chlorine) = O=C(O)COC(=S)C(Cl)c1ccc(C(F)(F)F)cc1 + Cl (hydrogen chloride)", "type": "chlorination of a saturated carbon", "delta_h_kj_per_mol": -106.6, "delta_g_kj_per_mol": -103.8, "log10_k": 18.2}
{"reaction": "O=C(O)COC(=S)Cc1ccc(C(F)(F)F)cc1 + ClCl (chlorine) = O=C(O)COC(=S)Cc1ccc(C(F)(F)F)cc1Cl + Cl (hydrogen chloride)", "type": "chlorination of the aromatic ring", "delta_h_kj_per_mol": -119.9, "delta_g_kj_per_mol": -116.1, "log10_k": 20.3}
{"reaction": "O=C(O)COC(=S)Cc1ccc(C(F)(F)F)cc1 + O[N+](=O)[O-] (nitric acid) = O=C(O)COC(=S)Cc1ccc(C(F)(F)F)c([N+](=O)[O-])c1 + O (water)", "type": "nitration of the aromatic ring with nitric acid", "delta_h_kj_per_mol": -90.2, "delta_g_kj_per_mol": -83.3, "log10_k": 14.6}
{"reaction": "C=CCCC(C)C + Br (hydrogen bromide) = CC(C)CCCCBr", "type": "addition of hydrogen bromide to the C=C bond", "delta_h_kj_per_mol": -70.8, "delta_g_kj_per_mol": -26.3, "log10_k": 4.6}
{"reaction": "C=CCCC(C)C + C=CC=C (1,3-butadiene) = CC(C)CCC1CC=CCC1", "type": "Diels-Alder reaction with 1,3-butadiene", "delta_h_kj_per_mol": -164.1, "delta_g_kj_per_mol": -102.3, "log10_k": 17.9}
{"reaction": "C=CCCC(C)C + Cl (hydrogen chloride) = CC(C)CCCCCl", "type": "addition of hydrogen chloride to the C=C bond", "delta_h_kj_per_mol": -61.6, "delta_g_kj_per_mol": -17.7, "log10_k": 3.1}
{"reaction": "C=CCCC(C)C + O (water) = CC(C)CCCCO", "type": "addition of water to the C=C bond", "delta_h_kj_per_mol": -33.3, "delta_g_kj_per_mol": 11.9, "log10_k": -2.1}
{"reaction": "C=CCCC(C)C + Br (hydrogen bromide) = CC(C)CCC(C)Br", "type": "addition of hydrogen bromide to the C=C bond", "delta_h_kj_per_mol": -83.3, "delta_g_kj_per_mol": -36.6, "log10_k": 6.4}
{"reaction": "C=CCCC(C)C + [H][H] (hydrogen) = CCCCC(C)C", "type": "hydrogenation of the C=C bond", "delta_h_kj_per_mol": -125.0, "delta_g_kj_per_mol": -90.2, "log10_k": 15.8}
{"reaction": "C=CCCC(C)C + C (methane) = C=CC (propene) + CCC(C)C", "type": "exchange of groups with methane", "delta_h_kj_per_mol": 11.0, "delta_g_kj_per_mol": 2.4, "log10_k": -0.4}
{"reaction": "C=CCCC(C)C + O (water) = CC(C)CCC(C)O", "type": "addition of water to the C=C bond", "delta_h_kj_per_mol": -50.6, "delta_g_kj_per_mol": -4.3, "log10_k": 0.8}
{"reaction": "CC(=O)C=CC(C)C + C#N (hydrogen cyanide) = CC(C)C=CC(C)(O)C#N", "type": "addition of hydrogen cyanide to the carbonyl group", "delta_h_kj_per_mol": -35.8, "delta_g_kj_per_mol": 12.1, "log10_k": -2.1}
{"reaction": "CC(=O)C=CC(C)C + Br (hydrogen bromide) = CC(=O)CC(Br)C(C)C", "type": "addition of hydrogen bromide to the C=C bond", "delta_h_kj_per_mol": -64.3, "delta_g_kj_per_mol": -18.0, "log10_k": 3.1}
{"reaction": "CC(=O)C=CC(C)C + CO (methanol) = COC(C)(O)C=CC(C)C", "type": "addition of methanol to the carbonyl group", "delta_h_kj_per_mol": -24.7, "delta_g_kj_per_mol": 31.4, "log10_k": -5.5}
{"reaction": "CC(=O)C=CC(C)C + Cl (hydrogen chloride) = CC(=O)C(Cl)CC(C)C", "type": "addition of hydrogen chloride to the C=C bond", "delta_h_kj_per_mol": -46.9, "delta_g_kj_per_mol": -1.0, "log10_k": 0.2}
{"reaction": "CC(=O)C=CC(C)C + ClCl (chlorine) = CC(=O)C=CC(C)CCl + Cl (hydrogen chloride)", "type": "chlorination of a saturated carbon", "delta_h_kj_per_mol": -117.5, "delta_g_kj_per_mol": -114.9, "log10_k": 20.1}
{"reaction": "CC(=O)C=CC(C)C + Cl (hydrogen chloride) = CC(=O)CC(Cl)C(C)C", "type": "addition of hydrogen chloride to the C=C bond", "delta_h_kj_per_mol": -56.1, "delta_g_kj_per_mol": -10.8, "log10_k": 1.9}
{"reaction": "CC(=O)C=CC(C)C + ClCl (chlorine) = CC(=O)C=CC(C)(C)Cl + Cl (hydrogen chloride)", "type": "chlorination of a saturated carbon", "delta_h_kj_per_mol": -131.9, "delta_g_kj_per_mol": -127.2, "log10_k": 22.3}
{"reaction": "CC(=O)C=CC(C)C + C (methane) = C=CC(C)C + CC(C)=O (acetone)", "type": "exchange of groups with methane", "delta_h_kj_per_mol": 25.9, "delta_g_kj_per_mol": 16.1, "log10_k": -2.8}
{"reaction": "CS(=O)(=O)OCCC1CO1 + ClCl (chlorine) = CS(=O)(=O)OCCC1OC1Cl + Cl (hydrogen chloride)", "type": "chlorination of a saturated carbon", "delta_h_kj_per_mol": -127.5, "delta_g_kj_per_mol": -124.5, "log10_k": 21.8}
{"reaction": "CS(=O)(=O)OCCC1CO1 + N (ammonia) = NCCC1CO1 + CS(=O)(=O)O", "type": "exchange of methylsulfonyloxy for amino", "delta_h_kj_per_mol": 10.4, "delta_g_kj_per_mol": 3.1, "log10_k": -0.5}
{"reaction": "CS(=O)(=O)OCCC1CO1 + C (methane) = CCC1CO1 (ethyloxirane) + COS(C)(=O)=O (methyl methanesulfonate)", "type": "exchange of groups with methane", "delta_h_kj_per_mol": 25.9, "delta_g_kj_per_mol": 12.8, "log10_k": -2.2}
{"reaction": "CS(=O)(=O)OCCC1CO1 + O (water) = CS(=O)(=O)O + OCCC1CO1 ((2-hydroxyethyl)oxirane)", "type": "hydrolysis of the sulfonate or sulfate", "delta_h_kj_per_mol": 18.3, "delta_g_kj_per_mol": 11.9, "log10_k": -2.1}
{"reaction": "CS(=O)(=O)OCCC1CO1 + C (methane) = CC1CO1 (methyloxirane) + CCOS(C)(=O)=O", "type": "exchange of groups with methane", "delta_h_kj_per_mol": 12.1, "delta_g_kj_per_mol": -0.8, "log10_k": 0.1}
{"reaction": "CS(=O)(=O)OCCC1CO1 + ClCl (chlorine) = CS(=O)(=O)OC(Cl)CC1CO1 + Cl (hydrogen chloride)", "type": "chlorination of a saturated carbon", "delta_h_kj_per_mol": -121.4, "delta_g_kj_per_mol": -117.8, "log10_k": 20.6}
{"reaction": "CS(=O)(=O)OCCC1CO1 + O (water) = CS(=O)(=O)OCCC(O)CO", "type": "opening of the epoxide with water", "delta_h_kj_per_mol": -94.3, "delta_g_kj_per_mol": -46.2, "log10_k": 8.1}
{"reaction": "CSCNC(=O)OCC#N + O (water) = CSCNC(=O)O + N#CCO", "type": "hydrolysis of the C(=O)-O bond", "delta_h_kj_per_mol": 10.3, "delta_g_kj_per_mol": 2.1, "log10_k": -0.4}
{"reaction": "CSCNC(=O)OCC#N + O (water) = CSCNC(=O)OCC(N)=O", "type": "addition of water to the C≡N bond", "delta_h_kj_per_mol": -92.1, "delta_g_kj_per_mol": -42.3, "log10_k": 7.4}
{"reaction": "CSCNC(=O)OCC#N + O (water) = CSCN + N#CCOC(=O)O", "type": "hydrolysis of the C(=O)-N bond", "delta_h_kj_per_mol": 40.9, "delta_g_kj_per_mol": 33.2, "log10_k": -5.8}
{"reaction": "CSCNC(=O)OCC#N + OO (hydrogen peroxide) = CS(=O)CNC(=O)OCC#N + O (water)", "type": "oxidation of the sulfur atom with hydrogen peroxide", "delta_h_kj_per_mol": -215.5, "delta_g_kj_per_mol": -209.5, "log10_k": 36.7}
{"reaction": "CSCNC(=O)OCC#N + C (methane) = CC#N (acetonitrile) + COC(=O)NCSC", "type": "exchange of groups with methane", "delta_h_kj_per_mol": -8.6, "delta_g_kj_per_mol": -16.3, "log10_k": 2.9}
{"reaction": "CSCNC(=O)OCC#N + C (methane) = C#N (hydrogen cyanide) + CCOC(=O)NCSC", "type": "exchange of groups with methane", "delta_h_kj_per_mol": 12.3, "delta_g_kj_per_mol": 10.1, "log10_k": -1.8}
{"reaction": "CSCNC(=O)OCC#N + ClCl (chlorine) = CSC(Cl)NC(=O)OCC#N + Cl (hydrogen chloride)", "type": "chlorination of a saturated carbon", "delta_h_kj_per_mol": -112.0, "delta_g_kj_per_mol": -110.3, "log10_k": 19.3}
{"reaction": "CSCNC(=O)OCC#N + ClCl (chlorine) = CSCNC(=O)OC(Cl)C#N + Cl (hydrogen chloride)", "type": "chlorination of a saturated carbon", "delta_h_kj_per_mol": -103.2, "delta_g_kj_per_mol": -100.4, "log10_k": 17.6}
{"reaction": "CC(=O)c1cc([N+](=O)[O-])ccn1 + ClCl (chlorine) = O=C(CCl)c1cc([N+](=O)[O-])ccn1 + Cl (hydrogen chloride)", "type": "chlorination of a saturated carbon", "delta_h_kj_per_mol": -98.8, "delta_g_kj_per_mol": -95.7, "log10_k": 16.8}
{"reaction": "CC(=O)c1cc([N+](=O)[O-])ccn1 + ClCl (chlorine) = CC(=O)c1cc([N+](=O)[O-])c(Cl)cn1 + Cl (hydrogen chloride)", "type": "chlorination of the aromatic ring", "delta_h_kj_per_mol": -92.0, "delta_g_kj_per_mol": -90.4, "log10_k": 15.8}
{"reaction": "CC(=O)c1cc([N+](=O)[O-])ccn1 + NO (hydroxylamine) = CC(=NO)c1cc([N+](=O)[O-])ccn1 + O (water)", "type": "oxime formation", "delta_h_kj_per_mol": -50.1, "delta_g_kj_per_mol": -43.9, "log10_k": 7.7}
{"reaction": "CC(=O)c1cc([N+](=O)[O-])ccn1 + O[N+](=O)[O-] (nitric acid) = CC(=O)c1nccc([N+](=O)[O-])c1[N+](=O)[O-] + O (water)", "type": "nitration of the aromatic ring with nitric acid", "delta_h_kj_per_mol": -55.9, "delta_g_kj_per_mol": -48.8, "log10_k": 8.6}
{"reaction": "CC(=O)c1cc([N+](=O)[O-])ccn1 + [H][H] (hydrogen) = CC(O)c1cc([N+](=O)[O-])ccn1", "type": "hydrogenation of the C=O bond", "delta_h_kj_per_mol": -62.6, "delta_g_kj_per_mol": -24.4, "log10_k": 4.3}
{"reaction": "CC(=O)c1cc([N+](=O)[O-])ccn1 + C#N (hydrogen cyanide) = CC(O)(C#N)c1cc([N+](=O)[O-])ccn1", "type": "addition of hydrogen cyanide to the carbonyl group", "delta_h_kj_per_mol": -38.0, "delta_g_kj_per_mol": 11.3, "log10_k": -2.0}
{"reaction": "CC(=O)c1cc([N+](=O)[O-])ccn1 + C (methane) = CC (ethane) + O=Cc1cc([N+](=O)[O-])ccn1", "type": "exchange of groups with methane", "delta_h_kj_per_mol": 43.3, "delta_g_kj_per_mol": 40.4, "log10_k": -7.1}
{"reaction": "CC(=O)c1cc([N+](=O)[O-])ccn1 + O (water) = CC(O)(O)c1cc([N+](=O)[O-])ccn1", "type": "hydration of the carbonyl group", "delta_h_kj_per_mol": -19.4, "delta_g_kj_per_mol": 30.5, "log10_k": -5.3}
{"reaction": "CC(=O)OCSCC(N)=O + C (methane) = CCSCOC(C)=O + NC=O (formamide)", "type": "exchange of groups with methane", "delta_h_kj_per_mol": 44.8, "delta_g_kj_per_mol": 29.9, "log10_k": -5.2}
{"reaction": "CC(=O)OCSCC(N)=O + ClCl (chlorine) = NC(=O)CSCOC(=O)CCl + Cl (hydrogen chloride)", "type": "chlorination of a saturated carbon", "delta_h_kj_per_mol": -97.4, "delta_g_kj_per_mol": -90.9, "log10_k": 15.9}
{"reaction": "CC(=O)OCSCC(N)=O + ClCl (chlorine) = CC(=O)OCSC(Cl)C(N)=O + Cl (hydrogen chloride)", "type": "chlorination of a saturated carbon", "delta_h_kj_per_mol": -100.5, "delta_g_kj_per_mol": -99.6, "log10_k": 17.5}
{"reaction": "CC(=O)OCSCC(N)=O + O (water) = CC(=O)OCSCC(=O)O + N (ammonia)", "type": "hydrolysis of the C(=O)-N bond", "delta_h_kj_per_mol": 12.5, "delta_g_kj_per_mol": 14.0, "log10_k": -2.5}
{"reaction": "CC(=O)OCSCC(N)=O + O (water) = CC(=O)O (acetic acid) + NC(=O)CSCO", "type": "hydrolysis of the C(=O)-O bond", "delta_h_kj_per_mol": 6.9, "delta_g_kj_per_mol": 0.1, "log10_k": -0.0}
{"reaction": "CC(=O)OCSCC(N)=O + OO (hydrogen peroxide) = CC(=O)OCS(=O)CC(N)=O + O (water)", "type": "oxidation of the sulfur atom with hydrogen peroxide", "delta_h_kj_per_mol": -207.4, "delta_g_kj_per_mol": -199.2, "log10_k": 34.9}
{"reaction": "CC(=O)OCSCC(N)=O + C (methane) = CC (ethane) + NC(=O)CSCOC=O", "type": "exchange of groups with methane", "delta_h_kj_per_mol": 51.8, "delta_g_kj_per_mol": 47.1, "log10_k": -8.3}